# Calculated enthalpies of isomers (gas phase, 298.15 K)

## C12H13N3O5S (±0.3 kcal/mol)

isomer: relative enthalpy (kcal/mol)
CC#C[C@@]1(C(=O)Nc2nc(SC)n(C(=O)O)c2O)C[C@H]1O: 1.3
CC#C[C@@]1(C(=O)Nc2nc(SC)n(C(=O)O)c2O)C[C@@H]1O: 0.0

## C8H10O3 (±0.2 kcal/mol)

O=C(O)/C=C(/C1CC1)[C@@H]1CO1: 0.0
O=C(O)/C=C(\C1CC1)[C@@H]1CO1: 0.0

## C10H10N2O3 (±0.7 kcal/mol)

C=CO[C@@H](/C=C/c1ccncc1)[N+](=O)[O-]: 42.6
N/C=C\[C@@H](C=O)c1ccc([N+](=O)[O-])cc1: 19.7
CC(=O)N/C=C/c1ccc([N+](=O)[O-])cc1: 0.0

## C13H20N4O (±0.3 kcal/mol)

CCO[C@@H]1CCCC[C@@H](/N=N/c2ccnnc2)C1: 0.0
CCO[C@@H]1CCCC[C@H](/N=N/c2ccnnc2)C1: 0.5

## C5H12N2O (±0.18 kcal/mol)

CC/C(=N/CN)OC: 3.4
CC/C(=N\CN)OC: 0.0

## C8H11NO3 (±0.2 kcal/mol)

C=C/C=C(/CN)C(=O)OC(C)=O: 0.9
C=C/C=C(\CN)C(=O)OC(C)=O: 0.0